Geometry, computed (isolated molecules, Å, at the energy minimum):

O=CCC(=O)Nc1cccc(-c2ccccc2)c1, C15H13NO2:

31
O=CCC(=O)Nc1cccc(-c2ccccc2)c1 C15H13NO2
N 2.074 -1.124 0.984
H -1.638 3.120 -3.361
C -2.064 -1.292 0.355
H -5.008 2.623 -0.768
C -2.067 0.920 -0.808
H -3.128 -1.369 0.181
C 4.436 -0.502 0.961
C -0.020 -2.244 1.201
C 2.996 -0.237 0.536
O 4.102 -2.619 2.101
C 4.839 -1.749 1.695
C 0.689 -1.132 0.739
C -3.354 1.306 -0.422
H -1.932 -3.184 1.357
H 0.507 -3.044 1.705
C -4.016 2.333 -1.085
C -1.459 1.591 -1.872
C 0.019 -0.098 0.091
H -0.470 1.295 -2.192
H 5.925 -1.834 1.865
C -1.363 -0.176 -0.106
C -3.402 2.992 -2.145
H 2.448 -1.902 1.513
H 4.752 0.345 1.577
H 0.571 0.765 -0.241
C -1.390 -2.317 1.008
C -2.121 2.617 -2.535
H -3.917 3.791 -2.659
O 2.766 0.739 -0.154
H -3.829 0.815 0.416
H 5.053 -0.431 0.063

Rotational constants (GHz): 0.961, 0.198, 0.167

O=CCC(=O)Nc1cccc(C(=O)O)c1, C10H9NO4:

24
O=CCC(=O)Nc1cccc(C(=O)O)c1 C10H9NO4
O 2.766 1.894 -3.353
C 0.134 -0.386 -0.086
H 2.733 -0.494 -2.961
O 1.424 3.113 -2.043
C 1.859 2.037 -2.365
H -3.312 -1.318 2.526
H 0.353 -2.518 -0.013
C 1.600 -1.635 -1.530
C 0.542 0.789 -0.712
C -1.361 -1.235 1.701
H 2.008 -2.585 -1.842
O -1.108 -2.422 1.613
C 0.668 -1.610 -0.498
O -2.287 1.604 2.329
C -2.732 0.661 2.944
C -2.381 -0.785 2.740
H -3.472 0.833 3.742
N -0.814 -0.254 0.942
C 2.010 -0.469 -2.161
H 2.936 2.785 -3.681
C 1.473 0.747 -1.742
H 0.144 1.749 -0.408
H -1.130 0.684 1.155
H -2.055 -1.184 3.704

Rotational constants (GHz): 1.133, 0.314, 0.246

O=CCC(=O)Nc1cccc(C2CC2)c1, C12H13NO2:

28
O=CCC(=O)Nc1cccc(C2CC2)c1 C12H13NO2
C 1.029 0.136 2.190
H 1.314 0.440 3.189
C -0.245 0.451 0.188
C 0.302 -2.073 -2.437
C -1.351 -1.175 -4.308
O 1.110 -2.924 -2.114
C 0.235 3.036 2.905
H -0.795 -3.161 -3.890
C -0.864 2.202 3.486
H -0.775 -0.414 -2.102
C 0.330 -0.693 -0.373
C 1.598 -0.999 1.633
H 0.065 4.095 2.788
C -0.545 2.100 2.015
C -0.339 -2.170 -3.817
H -1.783 2.693 3.766
H 2.320 -1.567 2.201
H 1.706 -2.311 -0.077
C 1.262 -1.430 0.352
H 1.255 2.757 3.127
C 0.093 0.879 1.466
H -0.970 1.015 -0.388
H -1.725 -1.384 -5.324
N -0.092 -1.026 -1.673
H -1.254 2.570 1.348
O -1.769 -0.212 -3.706
H 0.474 -2.193 -4.548
H -0.589 1.359 4.102

Rotational constants (GHz): 1.243, 0.291, 0.241

O=Cc1cccc(NC(=O)CBr)c1, C9H8BrNO2:

21
O=Cc1cccc(NC(=O)CBr)c1 C9H8BrNO2
H 1.919 -0.462 -1.163
C -1.636 -1.994 -2.863
O -1.414 1.901 3.367
H 3.362 0.723 0.449
H -1.515 0.543 1.213
N -0.775 -0.700 -0.960
C -0.448 0.571 1.030
C -0.230 1.892 3.121
H -1.751 -0.668 -0.709
C 0.368 1.238 1.937
H -1.496 -3.070 -2.845
C 0.110 -0.043 -0.087
H -1.606 -1.642 -3.888
Br -3.429 -1.656 -2.202
H 0.492 2.391 3.791
O 0.628 -1.487 -2.590
C 1.493 0.013 -0.296
C 1.744 1.298 1.737
H 2.371 1.820 2.448
C -0.482 -1.352 -2.110
C 2.295 0.684 0.619

Rotational constants (GHz): 0.990, 0.270, 0.213

BrCNc1cccc(Br)c1, C7H7Br2N:

17
BrCNc1cccc(Br)c1 C7H7Br2N
H 0.729 1.687 -1.566
C 0.015 0.371 -0.196
C -1.791 -1.617 0.614
Br -3.729 -0.959 -1.356
H 2.609 2.463 -0.485
C -0.572 -1.455 1.259
H 2.205 1.486 0.956
C -1.207 0.218 -0.858
N 0.861 1.404 -0.609
Br 3.454 0.126 -0.727
H 1.288 -0.404 1.362
C 2.161 1.547 -0.124
H -2.491 -2.379 0.917
C -2.084 -0.768 -0.446
C 0.334 -0.478 0.863
H -0.314 -2.112 2.077
H -1.468 0.871 -1.680

Rotational constants (GHz): 1.981, 0.209, 0.201